Electron affinities of radicals (calculated, isolated molecules, 298.15 K, from a machine-learned potential, ±2 kJ/mol):

| radical | anion | electron affinity (kJ/mol) |
| --- | --- | --- |
| CON1CCN([O])CC1 | CON1CCN([O-])CC1 | 72.5 |
| CC(=O)N[C](N)C(=O)NCF | CC(=O)N[C-](N)C(=O)NCF | 146.7 |
| C=C[C](O)C(=O)CC1CC1 | C=C[C-](O)C(=O)CC1CC1 | 161.1 |
| CCC(N)[CH]C(=O)O | CCC(N)[CH-]C(=O)O | 185.3 |
| [CH2]C(=O)Nc1cnccc1OC | [CH2-]C(=O)Nc1cnccc1OC | 186.9 |
| [O]NC(=O)Cc1ccc(Cl)cc1 | O=C(Cc1ccc(Cl)cc1)N[O-] | 195.6 |
| C=CC(O)C(=O)[CH]C1CC1 | C=CC(O)C(=O)[CH-]C1CC1 | 202.0 |
| [CH2]C(=O)NC(N)C(=O)NCF | [CH2-]C(=O)NC(N)C(=O)NCF | 213.7 |
| CC(=O)NC([NH])C(=O)NCF | CC(=O)NC([NH-])C(=O)NCF | 215.9 |
| CSC1=Cc2cccc(N(C)C)c2[N]1 | CSc1cc2cccc(N(C)C)c2[n-]1 | 240.6 |
| O=C([CH]c1ccc(Cl)cc1)NO | O=C([CH-]c1ccc(Cl)cc1)NO | 243.7 |
| C=CC([O])C(=O)CC1CC1 | C=CC([O-])C(=O)CC1CC1 | 245.9 |
| COc1ccncc1[N]C(C)=O | COc1ccncc1[N-]C(C)=O | 259.4 |
| O=C(Cc1ccc(Cl)cc1)[N]O | O=C(Cc1ccc(Cl)cc1)[N-]O | 263.9 |
| CC(=O)NC(N)C(=O)[N]CF | CC(=O)NC(N)C(=O)[N-]CF | 335.4 |
| CC(=O)[N]C(N)C(=O)NCF | CC(=O)[N-]C(N)C(=O)NCF | 338.5 |
| CCC(N)CC([O])=O | CCC(N)CC(=O)[O-] | 343.7 |